Enthalpies of isomers (computed, gas phase, 298.15 K):

C12H16FN3O3S (±0.3 kcal/mol):

isomer	enthalpy above the lowest of these (kcal/mol)
O=S(=O)(N[C@H]1CNC[C@H]2COC[C@@H]21)c1ccc(F)cn1	2.6
O=S(=O)(N[C@H]1CNC[C@@H]2COC[C@H]21)c1ccc(F)cn1	2.2
O=S(=O)(N[C@H]1CNC[C@H]2COC[C@H]21)c1ccc(F)cn1	2.0
O=S(=O)(N[C@H]1CNC[C@@H]2COC[C@@H]21)c1ccc(F)cn1	0.0

C14H19N5O3S (±1 kcal/mol):

isomer	enthalpy above the lowest of these (kcal/mol)
O=S(=O)(c1ncc2nonc2n1)[C@H]1CC[C@H]2CCC[C@@H]2CNC1	21.4
CC(C)(CNC(=O)CNO)c1nnoc1CSc1ccncc1	0.0